Bonds broken and formed (computed, gas phase, 298.15 K, bond dissociation enthalpies in kJ/mol, from a machine-learned potential, ±3 kJ/mol)

CC(C)c1cc(Cl)cc(C(=O)O)n1 + Cl -> O=C(O)c1cc(Cl)cc(Cl)n1 + CCC; broken C-C in CC(C)c1cc(Cl)cc(C(=O)O)n1 421.8, Cl-H in Cl 431.1; formed C-Cl in O=C(O)c1cc(Cl)cc(Cl)n1 390.5, C-H in CCC 411.8; ΔH 852.9 - 802.3 = 50.6 kJ/mol

CC(C)c1cc(S(C)(=O)=O)cc(C(N)=O)n1 + ClCl -> CS(=O)(=O)c1cc(Cl)nc(C(N)=O)c1 + CC(C)Cl; broken C-C in CC(C)c1cc(S(C)(=O)=O)cc(C(N)=O)n1 418.5, Cl-Cl in ClCl 242.0; formed C-Cl in CS(=O)(=O)c1cc(Cl)nc(C(N)=O)c1 389.1, C-Cl in CC(C)Cl 356.8; ΔH 660.5 - 745.9 = -85.4 kJ/mol

CCc1cc(C(C)(C)C)cc(C(F)(F)F)n1 + CCl -> CC(F)(F)F + CCc1cc(C(C)(C)C)cc(Cl)n1; broken C-C in CCc1cc(C(C)(C)C)cc(C(F)(F)F)n1 438.1, C-Cl in CCl 349.7; formed C-C in CC(F)(F)F 430.4, C-Cl in CCc1cc(C(C)(C)C)cc(Cl)n1 389.6; ΔH 787.8 - 820.0 = -32.2 kJ/mol